Relaxed molecules, calculated positions (Å). Atoms in no particular order

atom x y z
H1 -3.009 -1.259 1.565
C2 0.677 -1.777 -1.686
H3 -0.536 2.381 -1.655
H4 -2.007 0.103 2.032
C5 0.157 1.054 0.585
H6 1.631 -1.943 -2.176
C7 -0.319 -0.085 -0.312
O8 0.866 -0.667 -0.819
H9 -2.939 0.168 0.532
H10 2.580 -0.439 0.813
C11 2.573 0.318 1.592
H12 0.401 -2.674 -1.131
H13 0.880 1.686 0.071
C14 -1.195 -1.103 0.412
O15 -1.125 0.405 -1.360
H16 -0.694 1.661 0.891
C17 -2.352 -0.481 1.180
O18 0.904 1.783 2.999
C19 -0.546 1.417 -2.167
S20 0.893 0.552 2.170
H21 -0.085 -1.565 -2.435
H22 -1.587 -1.781 -0.346
H23 0.470 1.154 -2.463
H24 3.159 0.005 2.454
H25 -0.561 -1.683 1.083
H26 -1.171 1.495 -3.051
H27 2.935 1.275 1.218

Bonds of each atom but hydrogen, with their lengths:
C2: H6 1.085, O8 1.421, H12 1.090, H21 1.089
C5: C7 1.526, H13 1.089, H16 1.089, S20 1.818
C7: C5 1.526, O8 1.414, C14 1.526, O15 1.410
O8: C2 1.421, C7 1.414
C11: H10 1.086, S20 1.792, H24 1.088, H27 1.089
C14: C7 1.526, C17 1.522, H22 1.090, H25 1.090
O15: C7 1.410, C19 1.418
C17: H1 1.089, H4 1.089, H9 1.089, C14 1.522
O18: S20 1.484
C19: H3 1.092, O15 1.418, H23 1.090, H26 1.085
S20: C5 1.818, C11 1.792, O18 1.484

Double bond: O18=S20

SMILES: CCC(C[S@@](C)=O)(OC)OC

Atoms in the order of the SMILES: C17, C14, C7, C5, S20, C11, O18, O15, C19, O8, C2


atom x y z
H1 -1.839 0.152 0.276
C2 0.642 2.235 -1.918
H3 -1.342 -0.956 5.609
C4 -0.026 2.097 -0.581
H5 -1.168 1.019 -2.134
C6 -1.650 -0.170 4.922
H7 -2.768 0.473 2.526
C8 -1.797 0.009 2.411
O9 0.784 -0.204 -3.807
O10 1.837 -1.841 -2.696
C11 -1.273 -0.168 1.138
H12 -0.868 2.735 -0.358
C13 -0.213 1.031 -1.624
H14 1.605 -1.732 1.973
C15 0.458 -0.287 -1.481
C16 0.134 -1.032 3.365
H17 1.038 -1.761 -5.155
H18 1.187 -1.907 -0.436
H19 2.450 -0.718 -4.934
C20 1.113 -0.874 -2.689
H21 0.687 -1.379 4.229
H22 0.597 1.856 0.267
C23 -0.028 -0.778 0.959
C24 0.568 -1.019 -0.357
C25 -1.099 -0.405 3.545
H26 1.710 2.079 -1.956
H27 1.017 -0.097 -5.804
H28 -2.739 -0.134 4.909
C29 1.364 -0.737 -5.001
H30 0.260 2.963 -2.617
C31 0.654 -1.228 2.094
H32 -1.293 0.780 5.323

Bonds of each atom but hydrogen, with their lengths:
C2: C4 1.501, C13 1.506, H26 1.080, H30 1.079
C4: C2 1.501, H12 1.080, C13 1.503, H22 1.079
C6: H3 1.088, C25 1.502, H28 1.090, H32 1.091
C8: H7 1.082, C11 1.388, C25 1.394
O9: C20 1.344, C29 1.430
O10: C20 1.208
C11: H1 1.080, C8 1.388, C23 1.398
C13: C2 1.506, C4 1.503, H5 1.083, C15 1.486
C15: C13 1.486, C20 1.494, C24 1.346
C16: H21 1.083, C25 1.395, C31 1.387
C20: O9 1.344, O10 1.208, C15 1.494
C23: C11 1.398, C24 1.465, C31 1.399
C24: C15 1.346, H18 1.085, C23 1.465
C25: C6 1.502, C8 1.394, C16 1.395
C29: O9 1.430, H17 1.086, H19 1.088, H27 1.084
C31: H14 1.083, C16 1.387, C23 1.399

Double bonds: O10=C20, C15=C24
Aromatic bonds: C8:C11, C8:C25, C11:C23, C16:C25, C16:C31, C23:C31

SMILES: COC(=O)/C(=C/c1ccc(C)cc1)C1CC1

Atoms in the order of the SMILES: C29, O9, C20, O10, C15, C24, C23, C31, C16, C25, C6, C8, C11, C13, C4, C2


atom x y z
C1 0.774 -2.470 -0.620
H2 -0.066 3.333 2.704
C3 -2.080 0.615 2.124
H4 -1.810 3.206 2.395
O5 -2.410 -0.004 3.104
O6 -0.582 2.165 1.071
H7 -0.089 -1.136 1.403
H8 2.817 -0.665 -0.913
H9 2.508 -1.439 -2.473
H10 1.140 -3.213 -1.329
H11 0.162 -1.896 -3.226
C12 -0.129 -0.174 0.910
H13 -1.214 -1.450 -2.209
C14 -0.827 3.269 1.921
H15 -0.062 0.998 2.702
H16 0.151 0.969 -0.802
H17 -0.788 4.160 1.304
H18 -2.814 0.963 1.371
C19 0.724 -1.102 -1.290
C20 -0.637 0.947 1.769
C21 -0.205 -1.164 -2.506
C22 0.218 -0.024 -0.368
H23 -0.214 -2.784 -0.284
H24 -0.258 -0.196 -3.003
H25 2.119 0.268 -2.238
H26 1.446 -2.467 0.239
C27 2.129 -0.710 -1.756

Bonds of each atom but hydrogen, with their lengths:
C1: H10 1.090, C19 1.524, H23 1.090, H26 1.091
C3: O5 1.205, H18 1.108, C20 1.523
O5: C3 1.205
O6: C14 1.415, C20 1.405
C12: H7 1.082, C20 1.501, C22 1.333
C14: H2 1.094, H4 1.093, O6 1.415, H17 1.084
C19: C1 1.524, C21 1.532, C22 1.506, C27 1.531
C20: C3 1.523, O6 1.405, C12 1.501, H15 1.097
C21: H11 1.090, H13 1.090, C19 1.532, H24 1.089
C22: C12 1.333, H16 1.086, C19 1.506
C27: H8 1.089, H9 1.090, C19 1.531, H25 1.090

Double bonds: C3=O5, C12=C22

SMILES: CO[C@@H](C=O)/C=C/C(C)(C)C

Atoms in the order of the SMILES: C14, O6, C20, C3, O5, C12, C22, C19, C21, C27, C1


atom x y z
H1 -1.941 1.438 1.991
C2 0.979 -1.212 -0.540
C3 -0.286 1.178 0.537
N4 0.456 0.451 2.741
H5 0.348 1.821 -0.059
H6 -1.771 2.814 0.806
H7 -1.948 -0.209 0.116
C8 0.452 0.195 1.374
C9 0.941 -1.500 -1.715
H10 -1.790 1.146 -1.093
C11 -1.590 0.786 -0.096
C12 0.890 -1.837 -3.134
H13 1.159 -0.040 3.267
H14 1.604 -1.565 1.486
H15 0.405 1.427 2.979
H16 0.096 -1.282 -3.632
C17 -1.577 1.777 1.033
C18 1.047 -0.893 0.843
H19 0.697 -2.899 -3.276
H20 1.831 -1.596 -3.627

Bonds of each atom but hydrogen, with their lengths:
C2: C9 1.210, C18 1.421
C3: H5 1.082, C8 1.487, C11 1.502, C17 1.507
N4: C8 1.391, H13 1.006, H15 1.006
C8: C3 1.487, N4 1.391, C18 1.349
C9: C2 1.210, C12 1.459
C11: C3 1.502, H7 1.078, H10 1.079, C17 1.502
C12: C9 1.459, H16 1.089, H19 1.089, H20 1.089
C17: H1 1.079, C3 1.507, H6 1.079, C11 1.502
C18: C2 1.421, C8 1.349, H14 1.084

Double bond: C8=C18
Triple bond: C2#C9

SMILES: CC#C/C=C(/N)C1CC1

Atoms in the order of the SMILES: C12, C9, C2, C18, C8, N4, C3, C17, C11


atom x y z
N1 -1.984 -0.423 0.294
N2 -2.368 -0.215 -0.864
C3 -0.553 -0.640 0.431
H4 -0.211 -1.528 -0.111
O5 -0.189 1.498 -0.593
C6 1.771 0.476 0.234
H7 -0.358 -0.827 1.483
H8 2.055 1.307 0.877
C9 0.280 0.542 -0.028
H10 2.305 0.549 -0.712
F11 2.116 -0.709 0.854
N12 -2.863 -0.031 -1.865

Bonds of each atom but hydrogen, with their lengths:
N1: N2 1.238, C3 1.454
N2: N1 1.238, N12 1.132
C3: N1 1.454, H4 1.095, H7 1.086, C9 1.517
O5: C9 1.205
C6: H8 1.088, C9 1.515, H10 1.089, F11 1.381
C9: C3 1.517, O5 1.205, C6 1.515
F11: C6 1.381
N12: N2 1.132

Double bonds: N1=N2, N2=N12, O5=C9

SMILES: [N-]=[N+]=NCC(=O)CF

Atoms in the order of the SMILES: N12, N2, N1, C3, C9, O5, C6, F11


atom x y z
C1 1.221 2.150 0.478
O2 -0.669 -2.158 -0.826
C3 -1.676 -2.971 -1.172
C4 -1.038 -0.784 -0.592
H5 -0.180 2.667 -1.163
H6 -1.794 -0.742 0.194
C7 0.235 -0.110 -0.135
O8 -0.745 1.939 -0.865
C9 2.071 1.810 1.661
H10 0.965 -0.153 -0.951
H11 2.794 2.604 1.822
O12 0.741 -0.736 1.028
F13 -2.283 -2.580 -2.294
F14 -1.184 -4.182 -1.361
H15 2.580 0.865 1.478
H16 -1.413 -0.336 -1.507
O17 1.489 3.057 -0.283
H18 1.453 1.662 2.545
F19 -2.620 -3.044 -0.228
C20 -0.055 1.353 0.203
H21 -0.669 1.369 1.112
H22 0.769 -1.681 0.854

Bonds of each atom but hydrogen, with their lengths:
C1: C9 1.496, O17 1.214, C20 1.529
O2: C3 1.340, C4 1.442
C3: O2 1.340, F13 1.334, F14 1.321, F19 1.337
C4: O2 1.442, H6 1.091, C7 1.511, H16 1.086
C7: C4 1.511, H10 1.096, O12 1.414, C20 1.529
O8: H5 0.969, C20 1.400
C9: C1 1.496, H11 1.086, H15 1.089, H18 1.089
O12: C7 1.414, H22 0.961
F13: C3 1.334
F14: C3 1.321
O17: C1 1.214
F19: C3 1.337
C20: C1 1.529, C7 1.529, O8 1.400, H21 1.097

Double bond: C1=O17

SMILES: CC(=O)[C@@H](O)[C@@H](O)COC(F)(F)F

Atoms in the order of the SMILES: C9, C1, O17, C20, O8, C7, O12, C4, O2, C3, F14, F19, F13